# Calculated enthalpies of isomers (isolated molecules, 298.15 K)

## C10H13FN2O (±0.2 kcal/mol)

isomer: relative enthalpy (kcal/mol)
- CN(C)/C(Cc1ccc(F)cc1)=N/O: 0.0
- CN(C)/C(Cc1ccc(F)cc1)=N\O: 3.5

## C6H8N4O5 (±0.7 kcal/mol)

- Nc1nnn(C[C@@H](O)C(=O)O)c1C(=O)O: 0.0
- O=C(COC(=O)c1nn[nH]n1)OCCO: 36.7
- CN(C)[C@@H](OC(=O)c1nnno1)C(=O)O: 57.2
- COC(=O)[C@@H](C(=O)O)N(C)c1nnon1: 60.0
- COCC(=O)ON(C(C)=O)c1nnno1: 98.9
- O=[N+]([O-])[C@@H](O)c1nncc(NO)c1CO: 127.6